Conformers of FC(F)C1=CCC[C@H]1CCl (computed, isolated molecules, atoms numbered as in the SMILES, hydrogens last, machine-learned potential, ±0.1 kcal/mol):

conformer: shape, relative energy (kcal/mol)
1: F1-C2-C4-C5 -117°; C7-C8-C9-Cl10 56°, 0.00
2: F1-C2-C4-C5 -115°; C7-C8-C9-Cl10 -62°, 0.13
3: F1-C2-C4-C5 -2°; C7-C8-C9-Cl10 -62°, 1.26
4: F1-C2-C4-C5 -4°; C7-C8-C9-Cl10 57°, 1.30
5: F1-C2-C4-C5 -6°; C7-C8-C9-Cl10 -171°, 1.95